**Computed torsional energies (gas phase, the rest relaxed at each angle, atoms numbered as in the SMILES, hydrogens last, from a machine-learned potential, ±0.4 kJ/mol)**

**O=[N+]([O-])C1=NOCC1**

O1-N2-C4-N5 angle (degrees): relative energy (kJ/mol)
- 0: 0.1
- 30: 1.3
- 60: 7.6
- 90: 13.3
- 120: 7.9
- 150: 1.3
- 180: 0.1
- 210: 1.3
- 240: 7.9
- 270: 13.3
- 300: 7.6
- 330: 1.3

**COc1ccc(C[SiH3])cc1**

C5-C6-C7-Si8 angle (degrees): relative energy (kJ/mol)
- 0: 9.3
- 30: 7.1
- 60: 1.9
- 90: 0.0
- 120: 2.2
- 150: 6.6
- 180: 8.3
- 210: 6.6
- 240: 2.2
- 270: 0.0
- 300: 1.9
- 330: 7.1

**FCC=S**

F1-C2-C3-S4 angle (degrees): relative energy (kJ/mol)
- 0: 2.9
- 30: 8.5
- 60: 15.8
- 90: 11.6
- 120: 4.2
- 150: 0.3
- 180: 0.1
- 210: 0.3
- 240: 4.2
- 270: 11.6
- 300: 15.8
- 330: 8.5

**C=CC(=C)CC#N**

C1-C2-C3-C4 angle (degrees): relative energy (kJ/mol)
- 0: 13.6
- 30: 10.6
- 60: 13.2
- 90: 21.0
- 120: 20.5
- 150: 6.9
- 180: 0.0
- 210: 6.9
- 240: 20.5
- 270: 21.0
- 300: 13.2
- 330: 10.6